Calculated geometry (gas phase, Å, at the energy minimum):

**CN(C)c1ccc(-c2ccc(C#N)cc2)s1, C13H12N2S**

28
CN(C)c1ccc(-c2ccc(C#N)cc2)s1
H 3.13 -1.79 1.33
C 1.08 -0.20 1.89
C -0.68 0.22 -3.84
H 2.71 -0.79 4.69
H -0.08 -0.04 -4.71
S 1.09 -0.59 0.20
H 1.62 0.56 4.37
H -1.67 1.54 1.11
H 2.12 -2.74 2.44
H -0.22 0.96 3.20
C -2.22 0.89 -1.63
H 0.88 -0.22 -2.45
C -0.34 0.34 -0.10
C -0.14 0.11 -2.57
C 1.83 -0.48 4.14
H 3.63 -1.99 3.00
N -2.99 0.89 -6.40
H -3.77 1.35 -3.03
N 2.09 -0.63 2.72
C 2.77 -1.86 2.35
C -0.90 0.45 -1.44
C -0.79 0.91 1.07
C -2.54 0.79 -5.33
C -0.00 0.60 2.20
C -1.98 0.67 -4.02
C -2.75 1.01 -2.90
H 0.98 -1.09 4.47
H -2.83 1.13 -0.77

Rotational constants (GHz): 1.994, 0.189, 0.175

**C[C@H]1C[C@H](/C=N\c2ccnnn2)CCC[C@H]1CO, C13H20N4O**

38
C[C@H]1C[C@H](/C=N\c2ccnnn2)CCC[C@H]1CO
N -1.09 3.03 -1.75
H 0.00 1.13 3.35
C 1.55 -1.85 -0.54
H -0.22 -0.01 -0.92
N -2.73 -0.14 -1.71
N -0.98 3.30 -3.03
C -1.47 2.44 -3.92
C 1.67 -0.32 1.58
H -0.26 -2.55 -1.43
H -1.02 -0.24 3.81
H -1.80 -0.66 1.55
C 0.03 -2.08 -0.49
C 2.23 -1.51 0.78
H 0.71 -0.26 4.18
H -0.23 -2.79 0.30
C -2.07 1.26 -3.56
H -1.36 2.73 -4.96
H 3.29 -1.33 0.57
C -0.74 -0.77 -0.33
C -2.13 -0.90 -0.88
C -0.03 0.05 3.44
H 1.75 -1.07 -1.28
H -2.70 -1.76 -0.52
N -1.65 1.90 -1.31
H 2.87 1.07 0.47
C 1.83 0.98 0.82
C -2.12 1.01 -2.19
H 0.21 -1.70 2.26
C -0.87 -0.26 1.12
H 2.31 -0.23 2.46
H 2.19 -2.39 1.43
C 0.25 -0.62 2.09
H -2.48 0.55 -4.27
H 1.35 2.84 1.14
H 1.19 1.01 -0.06
H 2.02 -2.76 -0.93
H -1.01 0.82 1.08
O 1.51 2.07 1.68

Rotational constants (GHz): 0.652, 0.281, 0.250

**C[C@H]1C[C@H](/C=N\c2ccnnn2)CCC[C@@H]1CO, C13H20N4O**

38
C[C@H]1C[C@H](/C=N\c2ccnnn2)CCC[C@@H]1CO
C -0.56 1.47 -0.48
C -1.94 -3.29 -2.11
C -1.76 0.07 1.28
C -2.39 -0.07 -1.08
H 3.97 1.61 3.04
H -2.39 -0.82 1.40
H -3.19 0.67 -0.96
C -1.65 -1.94 -2.23
H 1.45 -0.18 -1.35
H -1.11 2.25 0.06
H -0.14 -0.89 2.32
O 3.19 1.13 2.75
H -0.69 1.68 -1.54
H 3.34 1.82 0.80
N 0.26 -3.70 -2.95
C 2.63 1.80 1.63
C -0.70 0.05 2.37
H 1.17 2.64 -0.22
C -0.92 -4.14 -2.48
H -2.89 -3.63 -1.75
H 2.37 2.83 1.89
N 0.46 -2.40 -3.06
H 0.84 1.22 3.28
C 0.94 1.57 -0.18
H -1.02 -5.21 -2.43
C 0.31 1.20 2.32
H -0.21 2.16 2.23
H -2.42 0.93 1.42
N -0.47 -1.52 -2.70
N -2.61 -0.98 -1.94
C 1.36 1.07 1.22
H -0.51 -0.69 -0.31
C -1.22 0.12 -0.16
C 1.74 0.87 -1.27
H 2.81 0.90 -1.06
H 1.62 0.01 1.14
H 1.57 1.33 -2.24
H -1.21 0.06 3.33

Rotational constants (GHz): 0.695, 0.241, 0.215

**C[C@H]1C[C@@H](/C=N/c2ccnnn2)CCC[C@H]1CO, C13H20N4O**

38
C[C@H]1C[C@@H](/C=N/c2ccnnn2)CCC[C@H]1CO
H 3.18 -1.47 -1.23
C -0.44 -0.68 1.72
H -0.87 -1.67 -1.59
H -0.51 4.89 -2.46
H -0.48 -1.23 2.66
H 2.20 -1.74 1.07
H 2.46 -3.21 0.17
C 1.85 -2.31 0.21
O -0.97 -4.11 1.85
H 1.04 -4.50 1.48
C 2.11 -1.48 -1.05
C 0.15 0.19 -1.27
C -0.64 -1.62 0.53
C 1.63 -0.04 -0.95
H -1.84 -0.45 -0.81
C -0.26 1.52 -0.73
N -2.20 4.64 0.93
H 0.72 -3.11 2.53
C -1.45 5.93 -0.81
C -0.84 -0.90 -0.81
C -1.16 3.61 -0.86
H -1.59 -2.14 0.71
N -0.75 2.43 -1.48
N -2.04 5.83 0.39
H -0.97 -4.73 2.58
C 0.40 -2.75 0.43
H -0.14 1.70 0.35
N -1.78 3.54 0.33
C -0.98 4.83 -1.49
H 1.86 0.32 0.06
H 1.66 -1.97 -1.92
H 2.21 0.59 -1.63
C 0.37 -3.65 1.65
H 0.11 -3.36 -0.43
H -1.36 6.93 -1.19
H 0.52 -0.16 1.68
H 0.04 0.27 -2.35
H -1.22 0.07 1.74

Rotational constants (GHz): 0.979, 0.172, 0.155

**Cc1ccc(CC(=S)OC[C@H]2CO2)cc1, C12H14O2S**

29
Cc1ccc(CC(=S)OC[C@H]2CO2)cc1
H -0.47 -3.08 -0.49
O 0.77 -0.40 -1.77
C -1.98 0.95 4.10
C -0.93 -1.03 2.95
H -2.99 0.67 4.42
H -0.08 -2.70 1.90
H -1.30 0.74 4.92
H -1.79 0.38 -0.53
H 1.04 2.20 -2.17
C -0.51 -2.02 -0.69
H -2.39 1.65 1.50
C -1.88 0.69 1.59
S 2.24 -2.42 -0.91
C -0.59 -1.75 1.81
H 2.44 3.17 -4.02
C 1.98 0.22 -2.22
C 0.86 -1.58 -1.16
C -1.55 -0.02 0.45
H -1.22 -1.83 -1.50
H 2.65 0.34 -1.36
C -1.58 0.20 2.86
C 2.40 2.10 -3.89
H -0.68 -1.43 3.93
C 1.60 1.53 -2.81
H 2.46 -0.42 -2.95
C -0.90 -1.25 0.54
O 1.13 1.50 -4.16
H 3.26 1.55 -4.26
H -1.98 2.03 3.92

Rotational constants (GHz): 0.808, 0.276, 0.226

**C1C[C@H]2CC[C@H]2N1, C6H11N**

18
C1C[C@H]2CC[C@H]2N1
C -0.57 0.09 -1.56
H -1.19 1.84 -0.30
H 1.32 1.68 0.13
H 1.56 0.53 -2.03
N -1.37 0.12 0.89
H -0.68 -1.29 2.29
H -0.37 -1.75 0.61
C 0.77 0.74 0.05
C 0.90 -0.13 1.29
H -0.85 0.68 -2.44
C 0.95 -0.00 -1.30
C -0.42 -0.90 1.31
H -2.27 -0.27 0.64
H 1.33 -1.02 -1.20
H 0.97 0.49 2.18
C -0.76 0.84 -0.21
H -1.10 -0.86 -1.61
H 1.77 -0.79 1.25

Rotational constants (GHz): 4.321, 2.986, 2.303